Proton affinities (calculated, gas phase, 298.15 K, ±0.5 kcal/mol)

**CC1CCN(F)CC1**

| ion formed | atom | proton affinity (kcal/mol) |
| --- | --- | --- |
| CC1CC[NH+](F)CC1 | N | 211.8 |

**COC(=O)CSCCl**

| ion formed | atom | proton affinity (kcal/mol) |
| --- | --- | --- |
| COC(=[OH+])CSCCl | O | 201.5 |
| COC(=O)C[SH+]CCl | S | 192.8 |
| C[OH+]C(=O)CSCCl | O | 183.6 |

**NC(N)C(=O)NCS**

| ion formed | atom | proton affinity (kcal/mol) |
| --- | --- | --- |
| NC([NH3+])C(=O)NCS | N | 219.6 |
| NC(N)C(=[OH+])NCS | O | 217.8 |

**OB(O)n1ncnn1**

| ion formed | atom | proton affinity (kcal/mol) |
| --- | --- | --- |
| OB(O)n1nc[nH+]n1 | N | 202.5 |
| OB(O)n1nnc[nH+]1 | N | 195.0 |
| OB(O)n1ncn[nH+]1 | N | 194.6 |
| OB([OH2+])n1ncnn1 | O | 169.7 |

**C#CCOC(=O)C(O)O**

| ion formed | atom | proton affinity (kcal/mol) |
| --- | --- | --- |
| C#CCOC(=[OH+])C(O)O | O | 196.0 |
| C#CC[OH+]C(=O)C(O)O | O | 178.9 |

**COC(=O)C(O)Br**

| ion formed | atom | proton affinity (kcal/mol) |
| --- | --- | --- |
| COC(=[OH+])C(O)Br | O | 192.1 |
| C[OH+]C(=O)C(O)Br | O | 172.7 |

**CCC(O)CC**

| ion formed | atom | proton affinity (kcal/mol) |
| --- | --- | --- |
| CCC([OH2+])CC | O | 192.8 |

**CC(C)N1CCNCC1**

| ion formed | atom | proton affinity (kcal/mol) |
| --- | --- | --- |
| CC(C)[NH+]1CCNCC1 | N | 235.2 |
| CC(C)N1CC[NH2+]CC1 | N | 228.5 |

**c1nc2nnncc2s1**

| ion formed | atom | proton affinity (kcal/mol) |
| --- | --- | --- |
| c1nc2n[nH+]ncc2s1 | N | 213.9 |
| c1nc2nn[nH+]cc2s1 | N | 209.5 |
| c1nc2[nH+]nncc2s1 | N | 209.2 |
| c1[nH+]c2nnncc2s1 | N | 200.7 |

**CC1C(=O)OCC1CF**

| ion formed | atom | proton affinity (kcal/mol) |
| --- | --- | --- |
| CC1C(=[OH+])OCC1CF | O | 202.5 |

**COOC(=O)CCO**

| ion formed | atom | proton affinity (kcal/mol) |
| --- | --- | --- |
| COOC(=[OH+])CCO | O | 204.4 |
| CO[OH+]C(=O)CCO | O | 186.5 |